Enthalpies of isomers, calculated (isolated molecules, 298.15 K, ±0.5 kcal/mol)

C7H7F3O4:

isomer: relative enthalpy (kcal/mol)
CC(=O)O[C@@H]1COC(=O)[C@H]1C(F)(F)F: 0.0
O=C(O)CCC(=O)/C=C(\O)C(F)(F)F: 3.0
COC(=O)[C@@H]1C[C@@H](C(F)(F)F)C(=O)O1: 3.7
CC(=O)O/C=C/C(=O)OCC(F)(F)F: 13.1
CC(=O)COC(=O)/C=C/OC(F)(F)F: 24.0
C=C(CO/C=C\OC(F)(F)F)C(=O)O: 41.3

C8H10Si:

[SiH3]/C=C/c1ccccc1: 0.0
C=Cc1cccc([SiH3])c1: 1.7
[SiH3][C@@H]1C=CC2=CC=C[C@@H]21: 25.5